# Isomers (calculated, gas phase, 298.15 K, machine-learned potential, ±0.3 kcal/mol)

## C4H9N7O

isomer: enthalpy above the lowest of these (kcal/mol)
C/C(=C/n1nnnc1NO)NN: 0.0
C/C(=C\n1nnnc1NO)NN: 1.8

## C13H21F3N2OS

OCC[C@@H]1CC[C@]23CNCN[C@@]2(C(F)(F)F)SC[C@H]3C1: 0.0
OCC[C@@H]1CC[C@@]23CNCN[C@]2(C(F)(F)F)SC[C@H]3C1: 4.2
OCC[C@@H]1CC[C@@]23CNCN[C@@]2(C(F)(F)F)SC[C@H]3C1: 9.3
OCC[C@@H]1CC[C@@]23CNCN[C@@]2(C(F)(F)F)SC[C@@H]3C1: 40.2